# Tautomers, calculated (isolated molecules, 298.15 K, machine-learned potential, ±1.5 kJ/mol)

tautomer A	tautomer B	ΔH (A to B) (kJ/mol)	ΔG (A to B) (kJ/mol)
CNC(=O)CC(F)F	CN=C(O)CC(F)F	59.1	60.9
CNC(=O)CC(F)F	CNC(O)=CC(F)F	89.7	94.5